## Computed electron affinities of radicals (gas phase, 298.15 K, from a machine-learned potential, ±0.5 kcal/mol)

radical: anion; electron affinity (kcal/mol)
[CH2]C(=O)OCOC(=O)CS: [CH2-]C(=O)OCOC(=O)CS; 53.0
CC(=O)OCOC(=O)[CH]S: CC(=O)OCOC(=O)[CH-]S; 47.3
CC(=O)OCOC(=O)C[S]: CC(=O)OCOC(=O)C[S-]; 58.5